# Bonds broken and formed (calculated, gas phase, 298.15 K, bond dissociation enthalpies in kcal/mol, from a machine-learned potential, ±0.6 kcal/mol)

C#CC(Br)NC(=O)c1ccccc1 + C -> C#CC(C)Br + NC(=O)c1ccccc1; broken C-N in C#CC(Br)NC(=O)c1ccccc1 82.2, C-H in C 104.7; formed C-C in C#CC(C)Br 79.1, N-H in NC(=O)c1ccccc1 110.4; ΔH 186.9 - 189.5 = -2.6 kcal/mol

CC(C)C1CC([N+](=O)[O-])CCC1=O + OO -> O=C1CCC([N+](=O)[O-])CC1O + CC(C)O; broken C-C in CC(C)C1CC([N+](=O)[O-])CCC1=O 79.0, O-O in OO 50.1; formed C-O in O=C1CCC([N+](=O)[O-])CC1O 88.9, C-O in CC(C)O 95.4; ΔH 129.1 - 184.3 = -55.2 kcal/mol